## Calculated proton affinities (isolated molecules, 298.15 K, ±0.02 eV)

### COC1(Cl)NC2(F)COCCC21Cl

| ion formed | atom | proton affinity (eV) |
| --- | --- | --- |
| COC1(Cl)[NH2+]C2(F)COCCC21Cl | N | 8.982 |
| C[OH+]C1(Cl)NC2(F)COCCC21Cl | O | 8.387 |
| COC1(Cl)NC2(F)C[OH+]CCC21Cl | O | 8.236 |

### COC1(F)CC1F

| ion formed | atom | proton affinity (eV) |
| --- | --- | --- |
| C[OH+]C1(F)CC1F | O | 7.734 |

### COC1(F)CCNCC1

| ion formed | atom | proton affinity (eV) |
| --- | --- | --- |
| COC1(F)CC[NH2+]CC1 | N | 9.711 |

### COC1(F)CCOC1

| ion formed | atom | proton affinity (eV) |
| --- | --- | --- |
| COC1(F)CC[OH+]C1 | O | 8.334 |
| C[OH+]C1(F)CCOC1 | O | 8.064 |

### COC1(N)CCC(OC(F)(F)F)CC1

| ion formed | atom | proton affinity (eV) |
| --- | --- | --- |
| COC1([NH3+])CCC(OC(F)(F)F)CC1 | N | 9.460 |

### COC1(NC(=O)c2cccs2)C(C)CC1(N)SC

| ion formed | atom | proton affinity (eV) |
| --- | --- | --- |
| COC1(NC(=O)c2cccs2)C(C)CC1([NH3+])SC | N | 10.257 |
| COC1(NC(=[OH+])c2cccs2)C(C)CC1(N)SC | O | 9.797 |
| COC1(NC(=O)c2cccs2)C(C)CC1(N)[SH+]C | S | 9.484 |

### COC1(NC(C)=O)CC1

| ion formed | atom | proton affinity (eV) |
| --- | --- | --- |
| COC1(NC(C)=[OH+])CC1 | O | 9.273 |